**Calculated conformers of OB(O)[C@@H]1CC[C@H]2CCC[C@H]2C1 (gas phase, atoms numbered as in the SMILES, hydrogens last, from a machine-learned potential, ±0.004 eV)**

conformer,shape,ΔE (eV)
1,H13-O1-B2-O3 -179°; O1-B2-O3-H14 0°; O1-B2-C4-C5 -144°; B2 on C4 equatorial; C8 on C7 equatorial; C10 on C11 axial,0.000
2,H13-O1-B2-O3 0°; O1-B2-O3-H14 1°; O1-B2-C4-C5 16°; B2 on C4 equatorial; C8 on C7 equatorial; C10 on C11 axial,0.114
3,H13-O1-B2-O3 0°; O1-B2-O3-H14 -1°; O1-B2-C4-C5 76°; B2 on C4 equatorial; C8 on C7 equatorial; C10 on C11 axial,0.121
4,H13-O1-B2-O3 0°; O1-B2-O3-H14 0°; O1-B2-C4-C5 -175°,0.250
5,H13-O1-B2-O3 0°; O1-B2-O3-H14 1°; O1-B2-C4-C5 178°,0.272